Calculated deprotonation enthalpies of NC(=O)CC(=O)CC(N)=O (gas phase, 298.15 K, from a machine-learned potential, ±0.5 kcal/mol)

ion formed: atom, deprotonation enthalpy (kcal/mol)
NC(=O)[CH-]C(=O)CC(N)=O: C, 328.0
[NH-]C(=O)CC(=O)CC(N)=O: N, 338.8